Computed conformers (isolated molecules, atoms numbered as in the SMILES, hydrogens last, ±0.4 kJ/mol):

C=C[C@@]1(P(C)C)CN(/C=N/O)S[C@@H]1C

conformer: shape | relative energy (kJ/mol)
1: C1-C2-C3-P4 -95°; C2-C3-P4-C5 60°; C7-N8-C9-N10 20°; C9-N10-O11-H27 -178° | 0.00
2: C1-C2-C3-P4 92°; C2-C3-P4-C5 45°; C7-N8-C9-N10 22°; C9-N10-O11-H27 -178° | 2.97
3: C1-C2-C3-P4 -119°; C2-C3-P4-C5 152°; C7-N8-C9-N10 -18°; C9-N10-O11-H27 179° | 6.88
4: C1-C2-C3-P4 -104°; C2-C3-P4-C5 72°; C7-N8-C9-N10 -13°; C9-N10-O11-H27 -178° | 7.34
5: C1-C2-C3-P4 -100°; C2-C3-P4-C5 53°; C7-N8-C9-N10 -154°; C9-N10-O11-H27 -178° | 10.70

C=C[C@@]1(P(C)C)CN(/C=N/O)S[C@H]1C

1: C1-C2-C3-P4 -144°; C2-C3-P4-C5 73°; C7-N8-C9-N10 21°; C9-N10-O11-H27 -177° | 0.00
2: C1-C2-C3-P4 -107°; C2-C3-P4-C5 -41°; C7-N8-C9-N10 -20°; C9-N10-O11-H27 -180° | 3.24
3: C1-C2-C3-P4 -104°; C2-C3-P4-C5 -41°; C7-N8-C9-N10 -15°; C9-N10-O11-H27 179° | 9.15
4: C1-C2-C3-P4 -106°; C2-C3-P4-C5 68°; C7-N8-C9-N10 -153°; C9-N10-O11-H27 -177° | 10.73
5: C1-C2-C3-P4 -125°; C2-C3-P4-C5 179°; C7-N8-C9-N10 -153°; C9-N10-O11-H27 -179° | 12.53

Br[C@@H]1C[C@@H]1/C=C/c1ccccc1

1: C3-C4-C5-C6 147°; C5-C6-C7-C8 -172° | 0.00
2: C3-C4-C5-C6 29°; C5-C6-C7-C8 19° | 4.36

Br[C@@H]1C[C@@H]1/C=C\c1ccccc1

1: C3-C4-C5-C6 167°; C5-C6-C7-C8 39° | 0.00
2: C3-C4-C5-C6 123°; C5-C6-C7-C8 145° | 0.03
3: C3-C4-C5-C6 52°; C5-C6-C7-C8 34° | 3.85
4: C3-C4-C5-C6 49°; C5-C6-C7-C8 36° | 3.90

Br[C@@H]1C[C@H]1/C=C/c1ccccc1

1: C3-C4-C5-C6 -16°; C5-C6-C7-C8 -15° | 0.00
2: C3-C4-C5-C6 -15°; C5-C6-C7-C8 2° | 0.28
3: C3-C4-C5-C6 100°; C5-C6-C7-C8 -162° | 2.49

Br[C@@H]1C[C@H]1/C=C\c1ccccc1

1: C3-C4-C5-C6 -168°; C5-C6-C7-C8 146° | 0.00
2: C3-C4-C5-C6 114°; C5-C6-C7-C8 34° | 3.90
3: C3-C4-C5-C6 -45°; C5-C6-C7-C8 -36° | 6.60